## Reaction enthalpies from bond strengths, calculated (isolated molecules, 298.15 K, bond dissociation enthalpies in kcal/mol, ±0.5 kcal/mol)

C=Cc1cscc1S + [H][H] -> C=Cc1ccsc1 + S
Broken: C-S in C=Cc1cscc1S 89.2, H-H in [H][H] 104.1
Formed: C-H in C=Cc1ccsc1 115.1, S-H in S 90.9
ΔH = 193.3 - 206.0 = -12.7 kcal/mol